Calculated positions (Å), displacements from the relaxed shape (Å), forces (eV/Å, ±0.009) and work on the way back, half of force times distance (eV), a distorted molecule. Atoms in the order of the SMILES, hydrogens last

CN(C)C[C@](N)(O)Oc1ccccc1

C1: at (-3.085, 1.272, -2.239); moved by (0.038, -0.021, -0.056); force (-2.662, -0.379, 3.032); work (0.131)
N2: at (-2.081, 1.454, -1.211); moved by (-0.045, -0.080, 0.036); force (0.239, 3.054, -0.169); work (0.131)
C3: at (-2.349, 2.663, -0.175); moved by (0.026, 0.028, 0.178); force (-1.116, -0.949, -8.047); work (0.744)
C4: at (-1.817, 0.302, -0.558); moved by (-0.135, -0.019, -0.034); force (5.047, -1.994, 0.727); work (0.334)
C5: at (-0.194, 0.283, -0.101); moved by (0.001, -0.042, 0.049); force (-1.289, 0.638, -4.473); work (0.124)
N6: at (0.174, 1.077, 0.974); moved by (0.133, 0.028, -0.095); force (-6.594, -2.381, 3.648); work (0.645)
O7: at (0.496, 0.851, -1.219); moved by (-0.047, -0.056, -0.047); force (1.317, -1.727, 0.550); work (-0.004)
O8: at (0.045, -1.111, -0.032); moved by (-0.072, -0.046, 0.018); force (0.436, 1.389, 0.549); work (0.043)
C9: at (1.245, -1.412, 0.591); moved by (-0.085, 0.037, 0.130); force (1.793, 6.536, -6.365); work (0.369)
C10: at (1.258, -2.505, 1.186); moved by (-0.067, 0.098, -0.054); force (4.772, -8.034, 6.613); work (0.732)
C11: at (2.587, -3.069, 1.793); moved by (0.071, 0.030, 0.038); force (-6.074, -0.968, -1.757); work (0.264)
C12: at (3.717, -2.566, 1.296); moved by (0.002, -0.127, -0.213); force (2.126, -1.982, 4.549); work (0.356)
C13: at (3.741, -1.353, 0.793); moved by (0.029, -0.065, 0.061); force (-1.603, 7.390, -6.382); work (0.458)
C14: at (2.522, -0.720, 0.161); moved by (-0.007, 0.068, -0.034); force (0.564, -7.154, 6.644); work (0.358)
H15: at (-2.864, 0.464, -2.943); moved by (-0.020, -0.041, -0.064); force (0.132, 0.365, 0.257); work (0.017)
H16: at (-3.329, 2.208, -2.685); moved by (-0.011, 0.006, 0.064); force (0.114, 0.573, -0.757); work (0.023)
H17: at (-4.084, 1.002, -1.611); moved by (-0.032, 0.002, 0.063); force (1.456, 0.147, -1.735); work (0.078)
H18: at (-1.453, 2.783, 0.330); moved by (0.104, -0.025, -0.010); force (0.861, 0.111, 1.805); work (-0.034)
H19: at (-3.348, 2.393, 0.056); moved by (-0.062, -0.024, -0.166); force (-0.646, 0.402, 1.908); work (0.143)
H20: at (-2.430, 3.418, -1.075); moved by (0.115, -0.117, -0.134); force (0.084, -0.385, 2.417); work (0.135)
H21: at (-1.884, -0.555, -1.195); moved by (-0.057, -0.024, -0.011); force (0.276, -0.429, -0.786); work (-0.002)
H22: at (-2.303, -0.039, 0.280); moved by (-0.012, -0.209, -0.096); force (-1.997, 0.059, 2.515); work (0.115)
H23: at (1.083, 1.195, 1.257); moved by (0.047, 0.021, 0.051); force (2.640, -0.290, 0.306); work (-0.067)
H24: at (-0.431, 0.475, 1.755); moved by (-0.104, -0.061, -0.106); force (2.407, 2.586, -1.438); work (0.128)
H25: at (-0.059, 1.497, -1.626); moved by (0.047, 0.034, 0.012); force (-1.165, 0.558, -0.232); work (0.019)
H26: at (0.484, -3.174, 1.421); moved by (0.101, -0.075, -0.003); force (-1.480, -0.035, -0.038); work (0.073)
H27: at (2.403, -3.995, 2.400); moved by (-0.099, 0.003, 0.045); force (0.826, 1.063, -0.660); work (0.054)
H28: at (4.587, -2.822, 1.882); moved by (-0.055, 0.000, -0.030); force (0.704, -0.696, -0.595); work (0.010)
H29: at (4.686, -0.764, 0.501); moved by (0.045, 0.011, -0.022); force (-1.289, -1.362, 0.753); work (0.045)
H30: at (2.511, 0.024, -0.471); moved by (-0.022, -0.060, -0.032); force (0.123, 3.897, -2.843); work (0.073)

Sum of the work: 5.495 eV. Energy above the relaxed shape: 5.820 eV